## Conformers of C[C@H]([C@H]1C[C@H](NC(=O)[C@H]2CCCSC2)OC[C@@H]1CO)N(C)C (calculated, isolated molecules, atoms numbered as in the SMILES, hydrogens last, ±0.004 eV)

conformer,shape,ΔE (eV)
1,C1-C2-C3-C4 53°; C4-C5-N6-C7 143°; C5-N6-C7-O8 -21°; N6-C7-C9-C10 156°; C16-C17-C18-O19 -72°; hydrogen bond N6-H···O19 1.99 Å,0.000
2,C1-C2-C3-C4 49°; C4-C5-N6-C7 157°; C5-N6-C7-O8 -14°; N6-C7-C9-C10 -111°; C16-C17-C18-O19 -70°,0.061
3,C1-C2-C3-C4 55°; C4-C5-N6-C7 75°; C5-N6-C7-O8 -8°; N6-C7-C9-C10 -111°; C16-C17-C18-O19 173°,0.099
4,C1-C2-C3-C4 43°; C4-C5-N6-C7 82°; C5-N6-C7-O8 -8°; N6-C7-C9-C10 137°; C16-C17-C18-O19 172°; hydrogen bond O19-H···N20 1.87 Å,0.122
5,C1-C2-C3-C4 139°; C4-C5-N6-C7 80°; C5-N6-C7-O8 2°; N6-C7-C9-C10 -66°; C16-C17-C18-O19 157°; hydrogen bond O19-H···N20 1.84 Å,0.127